## Geometry, calculated (gas phase, Å, at the energy minimum)

### OCCN1C[C@H]2CCO[C@]2(S[C@H]2CC[C@@H]3CCC[C@H]32)C1, C16H27NO2S

Rotational constants (GHz): 0.403, 0.260, 0.175

47
OCCN1C[C@H]2CCO[C@]2(S[C@H]2CC[C@@H]3CCC[C@H]32)C1 C16H27NO2S
H 3.0753 0.7038 -3.4552
C 1.2428 -0.6346 -1.7951
S 0.3753 1.1413 0.2034
H -0.5432 3.5014 1.4883
H 1.5550 2.6281 -1.7667
H -0.3454 0.9493 2.7949
N -1.8211 -0.4250 2.0437
H -0.8198 -1.4266 3.5410
H 3.6900 1.6159 -2.0822
H 1.0861 1.8952 -3.2897
H -1.8364 -3.0324 1.1629
H -1.9172 0.9865 3.6201
O -2.0401 1.9172 -0.6861
C -1.7248 -2.8471 2.2373
C -1.5868 3.2737 1.2859
H -3.2948 -1.9115 2.7610
H -2.2170 3.9846 1.8147
H 2.8059 -3.1046 -0.3632
H 0.2139 -2.5183 -1.3138
H 0.9783 -1.6925 0.0464
C 2.4216 -2.6633 -1.2815
H 3.5251 -1.7390 -2.9329
H -0.0130 -1.5486 1.9682
H -2.7814 3.8156 -0.5021
C 2.7059 -0.2849 -1.5822
H -3.0134 1.7325 1.5707
C -0.9901 -1.5403 2.4689
H -1.1584 -3.6757 2.6599
H 4.3983 -1.6772 -1.4067
H -1.4079 -1.0372 0.0336
C 3.4091 -1.6044 -1.8553
O -2.9879 -2.8202 2.8702
C 0.5368 0.6967 -1.5608
C 2.8757 0.9760 -2.4170
C -1.9226 1.8279 1.5936
H 2.2836 -3.4794 -1.9893
C -1.4293 0.8733 2.6529
C 1.4910 1.6821 -2.3002
C 1.0776 -1.9246 -1.0141
H -1.0305 3.7303 -0.7943
C -1.9761 -0.2762 0.5663
H 2.8228 -0.0339 -0.5197
H 1.1254 -0.8570 -2.8660
H -0.4708 0.7503 -1.9673
C -1.8635 3.2920 -0.2461
H -3.0280 -0.3533 0.2806
C -1.4762 1.1341 0.3228

### OCCN1C[C@H]2CCO[C@]2(S[C@@H]2CC[C@H]3CCC[C@H]32)C1, C16H27NO2S

Rotational constants (GHz): 0.424, 0.234, 0.193

47
OCCN1C[C@H]2CCO[C@]2(S[C@@H]2CC[C@H]3CCC[C@H]32)C1 C16H27NO2S
H 4.0544 -1.3643 0.9816
H -2.9290 -0.3487 2.0354
H 1.2386 0.3138 0.7522
C -3.3017 1.6207 1.1100
C -2.3112 3.6350 -0.2387
H 1.0328 -3.6672 -2.8995
H 2.3032 -2.0988 -1.5775
C 1.6292 -0.5061 0.1539
C 0.6521 -1.1127 -0.8326
H 0.8793 -3.4893 0.7186
H -0.7991 0.5307 1.2856
H 0.6917 -1.5216 -3.9007
C 1.3609 -2.4238 -1.1229
H -0.4033 4.4749 -0.9429
H -1.6891 0.8386 -1.5659
H 4.0496 -0.5014 3.3536
H -2.7852 2.1169 1.9358
H -2.0551 3.9452 0.7777
C 3.1536 -0.4824 2.7346
H 2.5933 -3.5635 0.2651
C 0.1393 -1.6531 -2.9732
C 0.5042 -2.9799 -2.2432
H -1.3007 3.5564 -2.1503
H -3.5688 2.0364 -0.9847
H 3.1001 0.5020 2.2563
H -0.9294 -1.5922 -3.1738
H 0.0569 2.4213 0.3305
H 1.3729 -1.0955 2.9986
C -2.7977 2.1784 -0.2257
H 0.4066 1.9575 -1.3396
O 0.5185 -0.5479 -2.1093
H 2.5048 -0.1433 -0.4036
C 3.2260 -1.5722 1.6775
C -1.4777 0.2174 0.4881
C -0.3800 2.2920 -0.6652
C -1.0398 3.6029 -1.0902
H 3.4206 -2.5251 2.1704
O 2.0358 -0.6883 3.5725
H -3.5429 -0.3992 0.3792
N 1.9433 -1.6710 1.0079
C -1.5526 1.3085 -0.5922
H -4.3716 1.7622 1.2585
C 1.7004 -2.9381 0.2588
H -3.0616 4.3304 -0.6125
C -2.8950 0.1496 1.0675
S -0.9859 -1.4343 -0.0611
H -0.3907 -3.4707 -1.8648

### OCCN1CCCNC1, C6H14N2O

Rotational constants (GHz): 3.211, 0.991, 0.905

23
OCCN1CCCNC1 C6H14N2O
H 2.3403 -0.2156 0.6396
C -0.6318 1.8663 -0.3735
H 0.7652 -2.3511 0.3763
H -1.2542 2.6575 0.0479
H 0.2013 -1.6487 -1.6225
C 1.4267 -1.1598 2.0158
H -1.4052 -1.1889 -1.0247
C -0.5374 0.7073 0.6062
C 0.3996 -1.4973 0.9490
H 1.6584 -2.0507 2.5976
H 0.4514 0.4958 -2.4869
H 0.3671 2.2767 -0.5352
H -0.5550 -1.7847 1.4154
C -0.3854 -0.8225 -1.2242
H -2.2458 1.0773 -1.5560
O 2.6246 -0.7087 1.4195
C -1.2036 1.3759 -1.6977
H -0.0649 1.0300 1.5326
N -0.4843 0.2161 -2.2174
H -1.5519 0.3527 0.8588
N 0.2437 -0.3811 0.0238
H 1.0334 -0.4079 2.7071
H -1.1921 2.1614 -2.4517

### OCCN1CN[C@H]2CC[C@H](O)S[C@]21S, C8H16N2O2S2

Rotational constants (GHz): 0.859, 0.419, 0.386

30
OCCN1CN[C@H]2CC[C@H](O)S[C@]21S C8H16N2O2S2
H 0.2624 2.7121 -0.4212
H -1.4739 1.8087 1.9700
H 3.1769 -0.9971 -2.3163
H 1.1200 1.6672 -3.6029
C -3.2224 0.6358 1.4689
H -1.9235 1.8150 0.2565
H 1.2398 -2.1885 -1.0548
C 1.2536 -0.7335 0.5218
S -0.2685 0.1426 -1.6854
C 2.4517 -0.5110 -1.6647
H -1.3185 -1.2766 2.4176
C 0.2352 0.3598 0.0460
C -1.8460 1.1881 1.1450
S 1.0570 1.9725 0.3601
H -3.1928 0.0704 2.4067
H 2.7656 -2.0568 -0.1870
H -2.9349 -0.6373 0.0715
C 1.3423 0.0618 -2.5410
N 0.5088 -1.6006 1.4264
N -0.9479 0.0864 0.8432
O 1.8026 1.2960 -3.0391
H 1.1242 -0.6230 -3.3657
O -3.7052 -0.1703 0.4150
H 0.0325 -2.3041 0.8716
H -0.0365 -0.0880 2.7557
H -3.9239 1.4577 1.6025
H 2.0177 -0.2181 1.1131
H 2.9559 0.3310 -1.1897
C -0.4933 -0.7195 1.9814
C 1.9411 -1.4807 -0.6051

### OCCN1CN[C@H]2CC[C@H](O)S[C@@]21S, C8H16N2O2S2

Rotational constants (GHz): 0.843, 0.419, 0.361

30
OCCN1CN[C@H]2CC[C@H](O)S[C@@]21S C8H16N2O2S2
H -2.1936 1.7177 -3.4254
H -1.4521 -2.5724 1.0573
H 1.7222 -2.4361 -0.2662
H -0.0820 3.1891 1.2348
O -2.2561 2.1845 -2.5885
H 1.6116 -0.5706 -2.0636
N 1.0072 0.6964 1.8264
H 0.9768 2.7673 -0.1034
H -1.1006 3.7966 -0.9697
H -0.9807 0.8846 1.2689
C 0.0234 2.5292 0.3741
S 1.7619 0.4260 -1.1855
C 1.0298 -0.7690 1.7370
C -1.1357 2.7714 -0.5979
C 0.1739 0.0540 -0.2670
C -1.1331 1.8596 -1.8103
C 0.6362 -2.3797 -0.1098
H 0.6912 -3.5407 1.7028
H 0.3991 -4.4837 0.2411
H 2.0615 -1.1283 1.6633
H 1.9080 1.0478 1.5243
N 0.2479 -1.1354 0.5286
H -0.2062 1.9788 -2.3738
O -1.2310 -3.5021 0.9320
C 0.0045 1.0956 0.8441
H 0.1394 -2.4315 -1.0804
C 0.1664 -3.5450 0.7409
S -1.2603 0.0739 -1.3614
H -2.0894 2.6405 -0.0837
H 0.5600 -1.2184 2.6110